# Geometry (computed, isolated molecules, Å, at the energy minimum)

## C=C/C=C(\C(=O)C(=C)C)c1ccc(C)cc1, C15H16O

32
C=C/C=C(\C(=O)C(=C)C)c1ccc(C)cc1
C -3.823 1.477 2.348
C -2.528 1.479 2.007
C -1.927 0.414 1.228
C -0.640 0.364 0.833
C 0.325 1.442 1.248
O 0.664 1.565 2.411
C 0.868 2.360 0.208
C 0.347 2.364 -1.025
C 1.965 3.277 0.650
C -0.095 -0.734 0.015
C -0.878 -1.405 -0.929
C -0.352 -2.449 -1.677
C 0.973 -2.857 -1.514
C 1.527 -4.009 -2.303
C 1.758 -2.177 -0.585
C 1.237 -1.130 0.166
H -4.254 2.278 2.930
H -4.476 0.667 2.051
H -1.892 2.295 2.326
H -2.584 -0.403 0.948
H 0.709 3.049 -1.780
H -0.449 1.689 -1.302
H 2.819 2.705 1.013
H 1.633 3.900 1.478
H 2.286 3.913 -0.172
H -1.900 -1.092 -1.095
H -0.975 -2.947 -2.408
H 2.606 -3.926 -2.415
H 1.081 -4.055 -3.296
H 1.317 -4.955 -1.803
H 2.790 -2.470 -0.445
H 1.867 -0.629 0.889

Rotational constants (GHz): 0.760, 0.343, 0.271

## C=C/C=C(/C(=O)C(=C)C)c1ccc(OC)cc1, C15H16O2

33
C=C/C=C(/C(=O)C(=C)C)c1ccc(OC)cc1
C 0.000 4.128 -0.804
C -0.167 2.853 -0.427
C 0.939 1.916 -0.359
C 0.853 0.607 -0.033
C 2.123 -0.150 0.206
O 2.241 -0.862 1.188
C 3.259 -0.043 -0.759
C 3.056 0.306 -2.035
C 4.594 -0.471 -0.230
C -0.432 -0.099 0.171
C -1.412 -0.043 -0.831
C -2.622 -0.696 -0.690
C -2.886 -1.431 0.467
O -4.101 -2.036 0.519
C -4.388 -2.796 1.677
C -1.924 -1.507 1.469
C -0.705 -0.847 1.314
H -0.828 4.819 -0.836
H 0.975 4.502 -1.089
H -1.150 2.498 -0.146
H 1.923 2.332 -0.541
H 2.077 0.578 -2.399
H 3.873 0.303 -2.743
H 5.350 -0.419 -1.010
H 4.897 0.164 0.603
H 4.539 -1.487 0.155
H -1.210 0.513 -1.737
H -3.374 -0.657 -1.465
H -4.367 -2.174 2.573
H -5.388 -3.192 1.534
H -3.683 -3.621 1.792
H -2.102 -2.070 2.372
H 0.039 -0.917 2.092

Rotational constants (GHz): 0.728, 0.261, 0.213